Reaction enthalpies from bond strengths (computed, isolated molecules, 298.15 K, bond dissociation enthalpies in kJ/mol, machine-learned potential, ±2 kJ/mol):

C#CC(N)C(=O)OCC#N + water, O -> C#CC(N)C(=O)OCO + hydrogen cyanide, C#N; broken C-C in C#CC(N)C(=O)OCC#N 477, O-H in water, O 496; formed C-O in C#CC(N)C(=O)OCO 422, C-H in hydrogen cyanide, C#N 528; ΔH 973 - 950 = 23 kJ/mol

N#Cc1ccc(Br)s1 + chlorine, ClCl -> hydrogen chloride, Cl + N#Cc1sc(Br)cc1Cl; broken H-C in N#Cc1ccc(Br)s1 489, Cl-Cl in chlorine, ClCl 242; formed H-Cl in hydrogen chloride, Cl 431, C-Cl in N#Cc1sc(Br)cc1Cl 409; ΔH 731 - 840 = -109 kJ/mol

COCNc1cccc(C(=O)O)c1 + hydrogen sulfide, S -> O=C(O)c1cccc(NCS)c1 + methanol, CO; broken C-O in COCNc1cccc(C(=O)O)c1 339, S-H in hydrogen sulfide, S 380; formed C-S in O=C(O)c1cccc(NCS)c1 281, O-H in methanol, CO 438; ΔH 719 - 719 = 0 kJ/mol

O=C1CC(C2CC2)CCN1C(F)(F)F + chlorine, ClCl -> chlorocyclopropane, ClC1CC1 + O=C1CC(Cl)CCN1C(F)(F)F; broken C-C in O=C1CC(C2CC2)CCN1C(F)(F)F 414, Cl-Cl in chlorine, ClCl 242; formed C-Cl in chlorocyclopropane, ClC1CC1 384, C-Cl in O=C1CC(Cl)CCN1C(F)(F)F 354; ΔH 656 - 738 = -82 kJ/mol